Electron affinities of radicals (calculated, isolated molecules, 298.15 K, from a machine-learned potential, ±1.8 kJ/mol)

radical: anion | electron affinity (kJ/mol)
- [NH]CP: [NH-]CP | 98
- NCP[O]: NCP[O-] | 186
- NCP[S]: NCP[S-] | 224
- [O]C(=O)CCP: O=C([O-])CCP | 342
- O=C(O)[CH]CP: O=C(O)[CH-]CP | 176
- O=C(O)[CH]P[N+](=O)[O-]: O=C(O)[CH-]P[N+](=O)[O-] | 316
- O=C[CH]PC1CC1: O=C[CH-]PC1CC1 | 215